Computed geometry and vibrations (isolated molecules, Å, at the energy minimum):

O=C(O[C@H]1Cc2ccccc2CCO1)[C@@H]1CC[C@H]2COCC[C@H]2C1, C20H26O4

50
C20H26O4
H -2.96 -0.42 0.75
H -0.83 -0.57 2.25
C 3.70 2.17 -4.10
H 2.97 -0.43 -3.51
O 1.16 0.33 1.45
C 3.23 1.57 -2.78
O -0.58 -0.42 0.22
H 2.75 1.79 -0.01
C 1.92 2.07 -0.67
H 1.24 -1.12 -1.84
C -4.26 -0.84 2.90
C 1.07 0.83 -0.91
H 1.27 4.19 -4.81
O 2.64 2.72 -4.85
H 0.61 2.61 -3.06
H -0.20 -2.40 3.41
C 2.38 0.32 -2.99
C -2.89 -2.80 3.20
C 0.59 0.24 0.39
H 0.35 -3.82 2.50
H 4.45 2.95 -3.91
H 3.21 3.42 -1.71
H -2.68 -2.13 0.40
H 1.54 0.56 -3.65
H 0.98 4.16 -2.30
H 1.34 2.83 -0.15
H -5.06 -2.41 5.79
C 1.87 -0.24 -1.67
H 4.12 1.28 -2.21
H -5.71 -0.43 4.44
H 2.77 4.57 -3.95
H -1.68 -4.52 3.50
C -3.55 -3.04 4.40
C -2.54 -1.34 1.15
C -1.05 -1.14 1.34
C -1.79 -3.73 2.76
H -4.54 0.02 2.31
C -4.56 -2.20 4.86
H -2.05 -4.21 1.81
H 4.15 1.40 -4.73
C -4.92 -1.09 4.10
C 2.02 3.79 -4.15
H 0.18 1.08 -1.50
C -0.43 -3.06 2.57
H 2.71 -0.55 -1.05
C 2.49 2.64 -1.97
O -0.33 -2.34 1.35
C -3.25 -1.68 2.44
H -3.27 -3.90 4.99
C 1.42 3.31 -2.84

Frequencies (harmonic, cm-1): 13, 20, 32, 52, 67, 108, 113, 143, 154, 170, 192, 220, 238, 243, 291, 307, 315, 328, 342, 355, 370, 392, 431, 445, 458, 466, 474, 505, 530, 541, 579, 590, 619, 643, 678, 729, 740, 757, 768, 772, 800, 827, 848, 856, 868, 875, 886, 905, 907, 923, 937, 961, 975, 985, 999, 1002, 1030, 1036, 1039, 1048, 1067, 1069, 1073, 1081, 1093, 1110, 1118, 1134, 1139, 1147, 1159, 1172, 1177, 1194, 1210, 1213, 1220, 1222, 1227, 1247, 1263, 1274, 1283, 1292, 1298, 1316, 1325, 1329, 1337, 1341, 1344, 1348, 1355, 1374, 1375, 1376, 1390, 1395, 1404, 1408, 1413, 1422, 1426, 1432, 1469, 1481, 1482, 1489, 1491, 1499, 1501, 1503, 1508, 1510, 1531, 1628, 1654, 1803, 2971, 2974, 2999, 3011, 3011, 3025, 3031, 3034, 3036, 3037, 3039, 3047, 3060, 3079, 3083, 3084, 3086, 3091, 3094, 3107, 3107, 3110, 3170, 3173, 3192, 3206
Zero-point energy: 272.9 kcal/mol
Entropy at 298.15 K (vibrations below 60 cm^-1 counted as 60): 611.1 J/(mol K)
Rotational constants (GHz): 0.745, 0.084, 0.080

O=C(O[C@H]1Cc2cnoc2C1)[C@@H]1CC[C@H]1Cc1nncc(F)c1O, C16H16FN3O4

40
C16H16FN3O4
C -1.59 -1.89 -3.28
H 0.88 3.40 1.26
H -2.97 -2.03 -0.38
C -0.09 -2.09 -1.74
H 1.12 -1.65 0.04
C 0.65 2.72 0.43
H 0.83 -3.36 -0.28
H -0.96 1.41 -0.16
H -0.03 1.41 2.75
C 1.82 1.79 0.30
C 3.04 0.10 -0.80
O 1.06 1.00 -1.81
C -2.16 1.54 2.17
H -2.47 1.71 3.20
O -1.19 -0.90 0.75
H -0.97 -2.88 1.29
N 3.72 0.94 1.32
H -1.49 3.60 1.89
C -1.41 -2.21 -1.91
C -0.95 -2.27 0.39
H -2.32 -3.66 -0.60
F 3.24 -0.73 -1.82
C -0.44 -0.40 1.76
C -0.64 1.98 0.71
H -2.85 0.86 1.68
O 0.34 -1.08 2.39
C 3.90 0.12 0.29
H 1.22 0.28 -2.44
C 1.96 0.95 -0.82
H -2.49 -1.85 -3.88
O 0.54 -1.72 -2.86
C -2.07 -2.60 -0.62
H 4.76 -0.53 0.32
C -0.70 1.06 1.96
H 0.54 3.31 -0.48
H -2.60 3.11 0.60
C -1.84 2.76 1.29
C 0.40 -2.36 -0.36
N -0.46 -1.59 -3.87
N 2.68 1.77 1.32

Frequencies (harmonic, cm-1): 31, 36, 42, 55, 65, 85, 99, 111, 113, 152, 195, 215, 232, 249, 255, 286, 290, 301, 331, 343, 377, 405, 457, 476, 486, 521, 537, 571, 590, 601, 628, 635, 639, 644, 688, 713, 718, 724, 788, 803, 838, 846, 850, 884, 885, 900, 904, 908, 921, 927, 947, 960, 967, 1003, 1013, 1028, 1051, 1062, 1086, 1106, 1110, 1112, 1130, 1174, 1182, 1197, 1220, 1225, 1234, 1249, 1262, 1267, 1272, 1284, 1285, 1293, 1298, 1304, 1320, 1326, 1334, 1359, 1371, 1381, 1395, 1414, 1416, 1479, 1479, 1488, 1492, 1509, 1518, 1519, 1611, 1655, 1667, 1786, 3047, 3056, 3061, 3063, 3080, 3087, 3104, 3112, 3120, 3123, 3126, 3138, 3145, 3204, 3248, 3725
Zero-point energy: 195.3 kcal/mol
Entropy at 298.15 K (vibrations below 60 cm^-1 counted as 60): 610.0 J/(mol K)
Rotational constants (GHz): 0.310, 0.251, 0.186